Conformers of NCCONc1nc(/C(F)=C\C(F)(F)F)nnc1Cl, computed (gas phase, atoms numbered as in the SMILES, hydrogens last, ±0.004 eV):

conformer	shape	relative energy (eV)
1	H20-N1-C2-C3 -68°; N1-C2-C3-O4 66°; C2-C3-O4-N5 -179°; C3-O4-N5-C6 -103°; O4-N5-C6-N7 21°	0.000
2	H20-N1-C2-C3 -169°; N1-C2-C3-O4 63°; C2-C3-O4-N5 -80°; C3-O4-N5-C6 -144°; O4-N5-C6-N7 16°; hydrogen bond N5-H···N1 2.14 Å	0.016
3	H20-N1-C2-C3 -167°; N1-C2-C3-O4 -174°; C2-C3-O4-N5 175°; C3-O4-N5-C6 -98°; O4-N5-C6-N7 21°	0.030
4	H20-N1-C2-C3 52°; N1-C2-C3-O4 -61°; C2-C3-O4-N5 -73°; C3-O4-N5-C6 -99°; O4-N5-C6-N7 21°	0.034
5	H20-N1-C2-C3 -164°; N1-C2-C3-O4 72°; C2-C3-O4-N5 -177°; C3-O4-N5-C6 -98°; O4-N5-C6-N7 23°	0.074